Conformers, calculated (isolated molecules, atoms numbered as in the SMILES, hydrogens last, ±0.1 kcal/mol):

NCC(=O)c1cccc(N)c1:

conformer,shape,energy above the lowest (kcal/mol)
1,H12-N1-C2-C3 -56°; N1-C2-C3-O4 1°; C2-C3-C5-C6 -3°; C8-C9-N10-H19 -158°,0.00
2,H12-N1-C2-C3 -58°; N1-C2-C3-O4 -1°; C2-C3-C5-C6 -178°; C8-C9-N10-H19 -26°,0.59
3,H12-N1-C2-C3 -141°; N1-C2-C3-O4 10°; C2-C3-C5-C6 -4°; C8-C9-N10-H19 -160°,0.80
4,H12-N1-C2-C3 19°; N1-C2-C3-O4 -9°; C2-C3-C5-C6 -177°; C8-C9-N10-H19 -27°; hydrogen bond N1-H···O4 2.14 Å,1.42

NCCC(=O)c1cccc(C(F)(F)F)c1:

conformer,shape,energy above the lowest (kcal/mol)
1,H16-N1-C2-C3 -75°; N1-C2-C3-C4 67°; C2-C3-C4-O5 3°; C3-C4-C6-C7 -178°; C9-C10-C11-F12 28°,0.00
2,H16-N1-C2-C3 -169°; N1-C2-C3-C4 -67°; C2-C3-C4-O5 -3°; C3-C4-C6-C7 -1°; C9-C10-C11-F12 -24°,0.25
3,H16-N1-C2-C3 60°; N1-C2-C3-C4 -66°; C2-C3-C4-O5 -3°; C3-C4-C6-C7 180°; C9-C10-C11-F12 35°,0.84
4,H16-N1-C2-C3 58°; N1-C2-C3-C4 66°; C2-C3-C4-O5 4°; C3-C4-C6-C7 2°; C9-C10-C11-F12 -149°,1.17
5,H16-N1-C2-C3 -71°; N1-C2-C3-C4 -175°; C2-C3-C4-O5 0°; C3-C4-C6-C7 -1°; C9-C10-C11-F12 -24°,1.79

NCCC(=O)c1cccc(C(N)=O)c1:

conformer,shape,energy above the lowest (kcal/mol)
1,H15-N1-C2-C3 74°; N1-C2-C3-C4 -67°; C2-C3-C4-O5 -3°; C3-C4-C6-C7 -177°; C9-C10-C11-N12 -18°,0.00
2,H15-N1-C2-C3 -60°; N1-C2-C3-C4 66°; C2-C3-C4-O5 3°; C3-C4-C6-C7 -1°; C9-C10-C11-N12 -167°,0.51
3,H15-N1-C2-C3 170°; N1-C2-C3-C4 69°; C2-C3-C4-O5 82°; C3-C4-C6-C7 -171°; C9-C10-C11-N12 -163°,0.80
4,H15-N1-C2-C3 74°; N1-C2-C3-C4 -68°; C2-C3-C4-O5 -1°; C3-C4-C6-C7 -6°; C9-C10-C11-N12 -23°,1.09
5,H15-N1-C2-C3 -175°; N1-C2-C3-C4 176°; C2-C3-C4-O5 -1°; C3-C4-C6-C7 -180°; C9-C10-C11-N12 -20°,1.49

NCCC(=O)c1cccc(C=O)c1:

conformer,shape,energy above the lowest (kcal/mol)
1,H14-N1-C2-C3 -168°; N1-C2-C3-C4 -67°; C2-C3-C4-O5 -3°; C3-C4-C6-C7 -1°; C9-C10-C11-O12 0°,0.00
2,H14-N1-C2-C3 169°; N1-C2-C3-C4 67°; C2-C3-C4-O5 3°; C3-C4-C6-C7 -178°; C9-C10-C11-O12 0°,0.17
3,H14-N1-C2-C3 58°; N1-C2-C3-C4 66°; C2-C3-C4-O5 3°; C3-C4-C6-C7 -179°; C9-C10-C11-O12 -180°,0.67
4,H14-N1-C2-C3 70°; N1-C2-C3-C4 177°; C2-C3-C4-O5 1°; C3-C4-C6-C7 0°; C9-C10-C11-O12 0°,1.54
5,H14-N1-C2-C3 -70°; N1-C2-C3-C4 -176°; C2-C3-C4-O5 1°; C3-C4-C6-C7 179°; C9-C10-C11-O12 0°,1.69

NCCC(=O)c1cccc(CN)c1:

conformer,shape,energy above the lowest (kcal/mol)
1,H14-N1-C2-C3 170°; N1-C2-C3-C4 68°; C2-C3-C4-O5 3°; C3-C4-C6-C7 -178°; C9-C10-C11-N12 -144°,0.00
2,H14-N1-C2-C3 73°; N1-C2-C3-C4 -68°; C2-C3-C4-O5 -1°; C3-C4-C6-C7 0°; C9-C10-C11-N12 44°,0.01
3,H14-N1-C2-C3 73°; N1-C2-C3-C4 -67°; C2-C3-C4-O5 -2°; C3-C4-C6-C7 1°; C9-C10-C11-N12 -145°,0.69
4,H14-N1-C2-C3 -73°; N1-C2-C3-C4 67°; C2-C3-C4-O5 3°; C3-C4-C6-C7 0°; C9-C10-C11-N12 -138°,0.72
5,H14-N1-C2-C3 -61°; N1-C2-C3-C4 66°; C2-C3-C4-O5 3°; C3-C4-C6-C7 1°; C9-C10-C11-N12 -93°,1.12

NCCC(=O)c1cccc(S)c1:

conformer,shape,energy above the lowest (kcal/mol)
1,H13-N1-C2-C3 -74°; N1-C2-C3-C4 68°; C2-C3-C4-O5 2°; C3-C4-C6-C7 1°; C9-C10-S11-H22 179°,0.00
2,H13-N1-C2-C3 -169°; N1-C2-C3-C4 -67°; C2-C3-C4-O5 -4°; C3-C4-C6-C7 -1°; C9-C10-S11-H22 0°,0.30
3,H13-N1-C2-C3 74°; N1-C2-C3-C4 -68°; C2-C3-C4-O5 -2°; C3-C4-C6-C7 179°; C9-C10-S11-H22 -1°,0.35
4,H13-N1-C2-C3 -61°; N1-C2-C3-C4 66°; C2-C3-C4-O5 3°; C3-C4-C6-C7 180°; C9-C10-S11-H22 -6°,1.13
5,H13-N1-C2-C3 174°; N1-C2-C3-C4 -176°; C2-C3-C4-O5 2°; C3-C4-C6-C7 -2°; C9-C10-S11-H22 -178°,1.53